**Calculated molecules in contact (isolated molecules, best geometry found, against the relaxed molecules far apart, from a machine-learned potential, ±0.4 kJ/mol)**

pair: energy gained on contact (kJ/mol); closest contact
methane (C) with acetaldehyde (CC=O): 5; H···H 2.52 Å
methane (C) with dimethyl sulfone (CS(C)(=O)=O): 7; H···O 2.60 Å
C=CCCC with hydrogen chloride (Cl): 16; C···H 2.40 Å
C=C(C)CSC with ethylene oxide (C1CO1): 17; H···O 2.57 Å
CS[C@@H](C)Cl with hydrogen cyanide (C#N): 17; H···H 2.74 Å
C#CS with chloroform (ClC(Cl)Cl): 17; C···H 2.51 Å
CP(C)CC=O with dimethyl sulfide (CSC): 18; H···H 2.57 Å
OCCCCO with toluene (Cc1ccccc1): 18; H···H 2.32 Å
CC[C@@H](S)Cl with uracil (O=c1cc[nH]c(=O)[nH]1): 25; S···H 2.52 Å
C[S@@](=O)/C=C/S with N-methylacetamide (CNC(C)=O): 29; O···H 1.95 Å
O=[N+]([O-])/C=C/[SiH3] with acetic acid (CC(=O)O): 30; O···H 1.92 Å
C=C/C=N/Br with formamide (NC=O): 35; N···H 2.06 Å